**Conformers, calculated (gas phase, atoms numbered as in the SMILES, hydrogens last, ±0.4 kJ/mol)**

O=C(O[C@H]1CC[C@@H]2CCCC[C@@H]2CNC1)C1CCCCC1:

conformer	shape	relative energy (kJ/mol)
1	O1-C2-O3-C4 -1°; C2-O3-C4-C5 152°; O1-C2-C16-C17 95°; C6 on C7 equatorial; C13 on C12 axial; C2 on C16 equatorial	0.00
2	O1-C2-O3-C4 -1°; C2-O3-C4-C5 154°; O1-C2-C16-C17 -98°; C6 on C7 equatorial; C13 on C12 axial; C2 on C16 equatorial	2.59
3	O1-C2-O3-C4 2°; C2-O3-C4-C5 -68°; O1-C2-C16-C17 24°; C6 on C7 equatorial; C13 on C12 axial; C2 on C16 equatorial	13.97
4	O1-C2-O3-C4 3°; C2-O3-C4-C5 82°; O1-C2-C16-C17 28°	16.01
5	O1-C2-O3-C4 1°; C2-O3-C4-C5 153°; O1-C2-C16-C17 -62°	20.14

O=C(O[C@H]1CC[C@@H]2CCCC[C@H]2N1)c1cnccn1:

conformer	shape	relative energy (kJ/mol)
1	O1-C2-O3-C4 2°; C2-O3-C4-C5 168°; O1-C2-C14-C15 -1°; O3 on C4 equatorial; C8 on C7 equatorial; C11 on C12 equatorial; C6 on C7 equatorial; N13 on C12 equatorial	0.00
2	O1-C2-O3-C4 1°; C2-O3-C4-C5 168°; O1-C2-C14-C15 167°; O3 on C4 equatorial; C8 on C7 equatorial; C11 on C12 equatorial; C6 on C7 equatorial; N13 on C12 equatorial	2.99
3	O1-C2-O3-C4 -1°; C2-O3-C4-C5 82°; O1-C2-C14-C15 -2°; O3 on C4 equatorial; C8 on C7 equatorial; C11 on C12 equatorial; C6 on C7 equatorial; N13 on C12 equatorial	6.95
4	O1-C2-O3-C4 0°; C2-O3-C4-C5 82°; O1-C2-C14-C15 -176°; O3 on C4 equatorial; C8 on C7 equatorial; C11 on C12 equatorial; C6 on C7 equatorial; N13 on C12 equatorial	9.39
5	O1-C2-O3-C4 -2°; C2-O3-C4-C5 173°; O1-C2-C14-C15 -6°	9.71

O=C(O[C@H]1CC[C@@H]2CCCC[C@@H]2N1)c1cnccn1:

conformer	shape	relative energy (kJ/mol)
1	O1-C2-O3-C4 2°; C2-O3-C4-C5 169°; O1-C2-C14-C15 3°; O3 on C4 equatorial; C8 on C7 equatorial; C11 on C12 axial; C6 on C7 axial; N13 on C12 equatorial; hydrogen bond N13-H···O1 2.29 Å	0.00
2	O1-C2-O3-C4 0°; C2-O3-C4-C5 168°; O1-C2-C14-C15 167°; O3 on C4 equatorial; C8 on C7 equatorial; C11 on C12 axial; C6 on C7 axial; N13 on C12 equatorial	3.02
3	O1-C2-O3-C4 0°; C2-O3-C4-C5 171°; O1-C2-C14-C15 -5°	3.85
4	O1-C2-O3-C4 -2°; C2-O3-C4-C5 170°; O1-C2-C14-C15 -9°	4.89
5	O1-C2-O3-C4 -1°; C2-O3-C4-C5 82°; O1-C2-C14-C15 -175°; O3 on C4 equatorial; C8 on C7 equatorial; C11 on C12 axial; C6 on C7 axial; N13 on C12 equatorial	9.46

O=C(O[C@H]1CC[C@H]2CCCC[C@@H]2O1)c1[nH]ncc1/N=C/C1CC1:

conformer	shape	relative energy (kJ/mol)
1	O1-C2-O3-C4 -3°; C2-O3-C4-C5 83°; O1-C2-C14-N15 175°; C17-C18-N19-C20 -138°; N19-C20-C21-C22 144°; O3 on C4 axial; C8 on C7 equatorial; C11 on C12 equatorial; C6 on C7 equatorial; O13 on C12 equatorial	0.00
2	O1-C2-O3-C4 -2°; C2-O3-C4-C5 85°; O1-C2-C14-N15 -2°; C17-C18-N19-C20 131°; N19-C20-C21-C22 23°	16.13
3	O1-C2-O3-C4 -13°; C2-O3-C4-C5 156°; O1-C2-C14-N15 0°; C17-C18-N19-C20 53°; N19-C20-C21-C22 -5°	22.49
4	O1-C2-O3-C4 1°; C2-O3-C4-C5 83°; O1-C2-C14-N15 6°; C17-C18-N19-C20 49°; N19-C20-C21-C22 148°	24.35
5	O1-C2-O3-C4 -7°; C2-O3-C4-C5 159°; O1-C2-C14-N15 -177°; C17-C18-N19-C20 -136°; N19-C20-C21-C22 -20°	24.75